**Calculated isomers (gas phase, 298.15 K)**

C7H9NO2 (±0.5 kcal/mol):

| isomer | enthalpy above the lowest of these (kcal/mol) |
| --- | --- |
| c1coc(N2CCCO2)c1 | 59.2 |
| C#CN(C(=O)O)C1CCC1 | 43.5 |
| C#CCCN(C=O)CC=O | 43.0 |
| OC[C@H]1N[C@@H]1c1ccco1 | 37.0 |
| C=CC[C@H]1C(=O)N[C@@H]1C=O | 23.6 |
| COc1cccnc1CO | 10.2 |
| N#C[C@H]1C[C@H](O)CCC1=O | 0.8 |
| CC(=O)NCc1ccco1 | 0.0 |

C13H23N6O2P (±0.9 kcal/mol):

| isomer | enthalpy above the lowest of these (kcal/mol) |
| --- | --- |
| C[C@H]1C[C@H]2CN[C@H](P(C)C)N[C@@H]2[C@H](C(=O)Nc2nnno2)C1 | 5.4 |
| COC(=O)C[P@](C)[C@]1(/N=C(\C)c2nnn[nH]2)CC[C@@H](CN)C1 | 0.0 |

C12H16O (±0.2 kcal/mol):

| isomer | enthalpy above the lowest of these (kcal/mol) |
| --- | --- |
| CC(C)/C=C\COc1ccccc1 | 1.3 |
| CC(C)/C=C/COc1ccccc1 | 0.0 |

C10H13NO2 (±0.6 kcal/mol):

| isomer | enthalpy above the lowest of these (kcal/mol) |
| --- | --- |
| C=CO[C@H](/C=C\C#CC)NC(C)=O | 49.0 |
| O=N[C@H](CCO)Cc1ccccc1 | 47.2 |
| CCOC(=N)COc1ccccc1 | 7.8 |
| N=C(Cc1ccccc1)OCCO | 0.0 |

C13H8N2O3 (±0.8 kcal/mol):

| isomer | enthalpy above the lowest of these (kcal/mol) |
| --- | --- |
| C#Cc1ncoc1C(=O)CC(=O)c1ccncc1 | 59.2 |
| O=C(Oc1cc2ocnc2cn1)c1ccccc1 | 0.0 |

C14H18ClN3O2S (±0.9 kcal/mol):

| isomer | enthalpy above the lowest of these (kcal/mol) |
| --- | --- |
| CS[C@H]1Nc2c(CC[C@@H](N)[C@H]3N[C@@H]3C(=O)O)cc(Cl)cc21 | 32.8 |
| O=C(N[C@H]1CCCSC1)[C@@]1(Cl)C[C@H](Oc2ncccn2)C1 | 0.0 |

C6H10O3 (±0.19 kcal/mol):

| isomer | enthalpy above the lowest of these (kcal/mol) |
| --- | --- |
| CO[C@H]1C[C@@H](C)OC1=O | 0.2 |
| CO[C@H]1C[C@H](C)OC1=O | 0.0 |

C7H15F (±0.4 kcal/mol):

| isomer | enthalpy above the lowest of these (kcal/mol) |
| --- | --- |
| CCCCCCCF | 10.0 |
| CC(C)[C@H](C)CCF | 8.9 |
| CC(C)CCCCF | 8.4 |
| CC(C)C(C)(C)CF | 7.5 |
| C[C@H](CF)C(C)(C)C | 7.4 |
| CC(C)C[C@H](C)CF | 7.0 |
| CC(C)CC[C@H](C)F | 3.6 |
| CC(C)CC(C)(C)F | 0.0 |